Conformers, computed (gas phase, atoms numbered as in the SMILES, hydrogens last, ±0.4 kJ/mol):

CN[C@H]1O[C@@](F)(S(N)(=O)=O)C[C@H]1OC(F)(F)F:

conformer: shape, relative energy (kJ/mol)
1: C1-N2-C3-O4 61°; O4-C5-S7-N8 -59°; C5-S7-N8-H23 110°; C11-C12-O13-C14 -157°; C12-O13-C14-F15 67°, 0.0
2: C1-N2-C3-O4 -56°; O4-C5-S7-N8 -57°; C5-S7-N8-H23 -67°; C11-C12-O13-C14 -149°; C12-O13-C14-F15 -172°, 0.6
3: C1-N2-C3-O4 69°; O4-C5-S7-N8 -59°; C5-S7-N8-H23 -66°; C11-C12-O13-C14 -156°; C12-O13-C14-F15 -176°, 6.4
4: C1-N2-C3-O4 68°; O4-C5-S7-N8 -60°; C5-S7-N8-H23 -66°; C11-C12-O13-C14 -92°; C12-O13-C14-F15 56°, 7.5
5: C1-N2-C3-O4 -56°; O4-C5-S7-N8 -59°; C5-S7-N8-H23 -111°; C11-C12-O13-C14 -90°; C12-O13-C14-F15 -62°, 9.7

CN[C@H]1O[C@@](F)(S(N)(=O)=O)C[C@@H]1OC(F)(F)F:

1: C1-N2-C3-O4 64°; O4-C5-S7-N8 -57°; C5-S7-N8-H23 61°; C11-C12-O13-C14 97°; C12-O13-C14-F15 -57°, 0.0
2: C1-N2-C3-O4 63°; O4-C5-S7-N8 -179°; C5-S7-N8-H23 102°; C11-C12-O13-C14 99°; C12-O13-C14-F15 -56°, 10.8
3: C1-N2-C3-O4 64°; O4-C5-S7-N8 -177°; C5-S7-N8-H23 105°; C11-C12-O13-C14 165°; C12-O13-C14-F15 69°, 13.6
4: C1-N2-C3-O4 167°; O4-C5-S7-N8 -54°; C5-S7-N8-H23 -73°; C11-C12-O13-C14 89°; C12-O13-C14-F15 64°, 14.6
5: C1-N2-C3-O4 58°; O4-C5-S7-N8 -61°; C5-S7-N8-H23 -66°; C11-C12-O13-C14 99°; C12-O13-C14-F15 64°, 17.4

COC(=O)[C@]1(B(O)O)CNCC[C@H]1C(C)=O:

1: C1-O2-C3-O4 -6°; O2-C3-C5-B6 -91°; C3-C5-B6-O7 -156°; C5-B6-O7-H20 4°; C5-B6-O8-H21 -178°; C3 on C5 equatorial; B6 on C5 axial; C14 on C13 equatorial; hydrogen bond O7-H···N10 1.92 Å, 0.0
2: C1-O2-C3-O4 2°; O2-C3-C5-B6 88°; C3-C5-B6-O7 -153°; C5-B6-O7-H20 -1°; C5-B6-O8-H21 23°; C3 on C5 equatorial; B6 on C5 axial; C14 on C13 equatorial; hydrogen bond O7-H···N10 1.89 Å, 4.5
3: C1-O2-C3-O4 -1°; O2-C3-C5-B6 -59°; C3-C5-B6-O7 103°; C5-B6-O7-H20 -6°; C5-B6-O8-H21 178°; C3 on C5 equatorial; B6 on C5 axial; C14 on C13 equatorial; hydrogen bond O7-H···O16 1.73 Å, 9.4
4: C1-O2-C3-O4 5°; O2-C3-C5-B6 80°; C3-C5-B6-O7 -175°; C5-B6-O7-H20 178°; C5-B6-O8-H21 -180°; C3 on C5 equatorial; B6 on C5 axial; C14 on C13 equatorial, 18.4
5: C1-O2-C3-O4 -4°; O2-C3-C5-B6 -87°; C3-C5-B6-O7 -169°; C5-B6-O7-H20 180°; C5-B6-O8-H21 -177°, 44.9

COC(=O)[C@]1(B(O)O)CNCC[C@@H]1C(C)=O:

1: C1-O2-C3-O4 -1°; O2-C3-C5-B6 -92°; C3-C5-B6-O7 -148°; C5-B6-O7-H20 0°; C5-B6-O8-H21 179°; C3 on C5 equatorial; B6 on C5 axial; C14 on C13 axial; hydrogen bond O7-H···N10 1.84 Å, 0.0
2: C1-O2-C3-O4 6°; O2-C3-C5-B6 -73°; C3-C5-B6-O7 -143°; C5-B6-O7-H20 -3°; C5-B6-O8-H21 -3°; C3 on C5 equatorial; B6 on C5 axial; C14 on C13 axial; hydrogen bond O7-H···N10 1.88 Å, 3.3
3: C1-O2-C3-O4 6°; O2-C3-C5-B6 81°; C3-C5-B6-O7 179°; C5-B6-O7-H20 -13°; C5-B6-O8-H21 -179°; C3 on C5 axial; B6 on C5 equatorial; C14 on C13 equatorial, 19.2
4: C1-O2-C3-O4 5°; O2-C3-C5-B6 82°; C3-C5-B6-O7 177°; C5-B6-O7-H20 -180°; C5-B6-O8-H21 179°; C3 on C5 axial; B6 on C5 equatorial; C14 on C13 equatorial, 20.5
5: C1-O2-C3-O4 5°; O2-C3-C5-B6 -84°; C3-C5-B6-O7 83°; C5-B6-O7-H20 -178°; C5-B6-O8-H21 177°; C3 on C5 equatorial; B6 on C5 axial; C14 on C13 axial, 41.8

CC(C)(C)C/C=C/CCN:

1: C1-C2-C5-C6 61°; C2-C5-C6-C7 -118°; C6-C7-C8-C9 -114°; C7-C8-C9-N10 66°; C8-C9-N10-H28 -60°, 0.0
2: C1-C2-C5-C6 61°; C2-C5-C6-C7 112°; C6-C7-C8-C9 -114°; C7-C8-C9-N10 66°; C8-C9-N10-H28 -176°, 0.7

C#CC[C@H](O)CCc1ccccc1:

1: C2-C3-C4-O5 -58°; C3-C4-O5-H18 54°; C3-C4-C6-C7 180°; C4-C6-C7-C8 61°; C6-C7-C8-C9 -98°, 0.0
2: C2-C3-C4-O5 59°; C3-C4-O5-H18 -55°; C3-C4-C6-C7 -179°; C4-C6-C7-C8 62°; C6-C7-C8-C9 -96°, 2.2
3: C2-C3-C4-O5 -58°; C3-C4-O5-H18 54°; C3-C4-C6-C7 -177°; C4-C6-C7-C8 -180°; C6-C7-C8-C9 85°, 2.7
4: C2-C3-C4-O5 -57°; C3-C4-O5-H18 55°; C3-C4-C6-C7 -64°; C4-C6-C7-C8 -58°; C6-C7-C8-C9 112°, 5.4
5: C2-C3-C4-O5 60°; C3-C4-O5-H18 -54°; C3-C4-C6-C7 -175°; C4-C6-C7-C8 -177°; C6-C7-C8-C9 -87°, 5.7